Distorted molecules: calculated positions (bohr), displacements from the relaxed shape (bohr), forces (hartree/bohr, ±0.00018) and work on the way back, half of force times distance (hartree); atoms in the order of the SMILES, hydrogens last

C[Si](C)(C)/C=C\C(=O)CS

atom  x (bohr)  y (bohr)  z (bohr)  dx (bohr)  dy (bohr)  dz (bohr)  Fx (hartree/bohr)  Fy (hartree/bohr)  Fz (hartree/bohr)  work (hartree)
C1    -3.929    -0.358    -4.563    0.119      -0.036     -0.243     -0.0417            0.1020             0.1535             0.0230
Si2   -1.242    -0.501    -2.013    0.015      0.252      0.171      0.0337             -0.0998            -0.1713            0.0270
C3    2.090     0.592     -4.016    0.480      0.216      -0.124     -0.1101            -0.0829            -0.0324            0.0334
C4    -1.285    -4.156    -1.588    -0.219     0.003      -0.284     0.0284             0.0228             0.1042             0.0179
C5    -1.986    1.380     0.353     0.049      0.079      -0.279     -0.0025            0.0754             0.1654             0.0202
C6    -0.443    1.708     2.580     0.288      -0.026     -0.186     -0.1453            0.0591             -0.0157            0.0202
C7    1.762     0.421     3.388     0.028      -0.104     0.081      -0.1719            0.2659             0.2532             0.0060
O8    2.670     -0.714    2.065     -0.118     0.149      0.259      0.2366             -0.3116            -0.3210            0.0787
C9    2.991     1.304     5.712     0.044      0.189      -0.109     -0.0024            -0.1446            0.0833             0.0183
S10   4.072     4.177     5.629     -0.019     -0.171     -0.191     0.0006             0.1021             0.0372             0.0123
H11   -4.036    -1.530    -5.935    -0.177     -0.061     0.087      0.0005             -0.0842            -0.0925            0.0015
H12   -4.251    1.638     -5.256    -0.011     -0.006     -0.345     0.0005             -0.0212            0.0069             0.0011
H13   -5.858    -0.859    -3.101    -0.057     0.014      0.284      0.0505             0.0157             -0.0446            0.0077
H14   3.208     -0.096    -2.696    -0.108     -0.177     0.089      0.0710             -0.0203            0.0501             -0.0002
H15   1.657     -0.619    -5.717    -0.145     0.024      -0.040     0.0162             0.0150             0.0180             0.0014
H16   1.566     2.380     -4.222    0.113      -0.003     0.116      -0.0016            0.0808             -0.0102            0.0008
H17   0.367     -4.632    -0.122    -0.165     -0.096     -0.052     -0.0280            0.0141             -0.0237            -0.0022
H18   -2.952    -4.599    -0.271    -0.162     0.169      0.083      0.0160             -0.0017            -0.0308            0.0027
H19   -0.768    -5.507    -2.950    0.089      -0.202     0.057      -0.0107            -0.0092            -0.0296            0.0004
H20   -3.869    2.341     0.756     -0.041     0.040      0.248      0.0275             -0.0112            -0.0189            0.0031
H21   -1.525    3.000     3.944     -0.075     0.003      -0.266     0.0258             -0.0182            -0.0130            -0.0007
H22   1.450     1.118     7.290     -0.113     0.087      -0.053     0.0322             0.0113             -0.0219            0.0007
H23   4.638     -0.481    6.303     0.164      -0.277     0.116      -0.0475            0.0535             -0.0172            0.0123
H24   5.767     4.262     3.908     0.121      0.197      0.060      0.0224             -0.0126            -0.0289            0.0008

Sum of the work: 0.2861 hartree. Energy above the relaxed shape: 0.2831 hartree

C[C@H](C=O)C(=O)O

atom  x (bohr)  y (bohr)  z (bohr)  dx (bohr)  dy (bohr)  dz (bohr)  Fx (hartree/bohr)  Fy (hartree/bohr)  Fz (hartree/bohr)  work (hartree)
C1    0.450     2.449     -1.674    -0.140     0.173      0.143      0.2020             -0.1575            -0.2207            0.0435
C2    -0.348    0.559     -0.229    0.311      0.178      -0.152     -0.1844            -0.1164            0.1422             0.0498
C3    -0.429    1.090     2.662     -0.140     0.080      -0.043     0.1098             0.1141             -0.0453            0.0021
O4    0.969     2.923     3.379     0.158      0.054      -0.040     -0.0599            -0.0608            -0.0076            0.0062
C5    -0.063    -2.216    -0.251    -0.295     0.074      0.304      0.2255             0.0265             -0.1715            0.0583
O6    2.219     -2.674    -1.952    0.310      0.222      0.002      -0.1272            0.0044             0.0853             0.0191
O7    -0.925    -4.005    1.010     0.171      -0.034     0.176      -0.0598            0.0097             0.0552             0.0004
H8    0.074     4.060     -1.369    0.204      -0.101     0.066      -0.0625            0.2162             0.0502             0.0156
H9    2.884     2.339     -1.711    0.262      0.047      -0.193     -0.0668            0.0059             0.0051             0.0091
H10   0.267     2.007     -4.183    0.038      0.216      -0.403     -0.0027            0.0120             0.0803             0.0149
H11   -2.724    0.276     -0.396    -0.012     -0.060     -0.053     0.0376             0.0178             0.0003             0.0008
H12   -1.173    -0.237    3.818     -0.057     0.108      -0.233     -0.0312            -0.0388            0.0441             0.0063
H13   -0.473    -5.545    0.294     -0.076     0.070      -0.173     0.0196             -0.0331            -0.0176            0.0004

Sum of the work: 0.2268 hartree. Energy above the relaxed shape: 0.2553 hartree